Bonds broken and formed, computed (gas phase, 298.15 K, bond dissociation enthalpies in kcal/mol, ±0.5 kcal/mol)

Cc1ccc(F)s1 + hydrogen bromide, Br → Cc1ccc(Br)s1 + hydrogen fluoride, F
Broken: C-F in Cc1ccc(F)s1 124.0, Br-H in hydrogen bromide, Br 87.2
Formed: C-Br in Cc1ccc(Br)s1 83.7, F-H in hydrogen fluoride, F 136.3
ΔH = 211.2 - 220.0 = -8.8 kcal/mol

NC(C(=O)OCCl)[N+](=O)[O-] + hydrogen, [H][H] → NC[N+](=O)[O-] + O=COCCl
Broken: C-C in NC(C(=O)OCCl)[N+](=O)[O-] 73.2, H-H in hydrogen, [H][H] 104.1
Formed: C-H in NC[N+](=O)[O-] 83.3, C-H in O=COCCl 98.0
ΔH = 177.3 - 181.3 = -4.0 kcal/mol

ON=Cc1cncnn1 + chlorine, ClCl → ON=Cc1nncnc1Cl + hydrogen chloride, Cl
Broken: C-H in ON=Cc1cncnn1 106.2, Cl-Cl in chlorine, ClCl 57.8
Formed: C-Cl in ON=Cc1nncnc1Cl 87.5, H-Cl in hydrogen chloride, Cl 103.0
ΔH = 164.0 - 190.5 = -26.5 kcal/mol

O=C(O)c1cccc(S(=O)(=O)NCO)c1 + ammonia, N → NCNS(=O)(=O)c1cccc(C(=O)O)c1 + water, O
Broken: C-O in O=C(O)c1cccc(S(=O)(=O)NCO)c1 95.1, N-H in ammonia, N 107.2
Formed: C-N in NCNS(=O)(=O)c1cccc(C(=O)O)c1 83.5, O-H in water, O 118.6
ΔH = 202.3 - 202.1 = 0.2 kcal/mol

CSc1nccc(Cc2ccccc2)n1 + ammonia, N → CSN + c1ccc(Cc2ccncn2)cc1
Broken: S-C in CSc1nccc(Cc2ccccc2)n1 86.6, N-H in ammonia, N 107.2
Formed: S-N in CSN 67.1, C-H in c1ccc(Cc2ccncn2)cc1 108.5
ΔH = 193.8 - 175.6 = 18.2 kcal/mol